Calculated conformers (gas phase, atoms numbered as in the SMILES, hydrogens last, ±0.4 kJ/mol)

CC(=O)N[C@H]1CCC(=O)[C@@H](C(F)(F)F)C1

conformer	shape	ΔE (kJ/mol)
1	C1-C2-N4-C5 -176°; C2-N4-C5-C6 78°; C8-C10-C11-F12 -178°	0.00
2	C1-C2-N4-C5 176°; C2-N4-C5-C6 157°; C8-C10-C11-F12 -178°	0.15
3	C1-C2-N4-C5 180°; C2-N4-C5-C6 79°; C8-C10-C11-F12 -58°	6.76
4	C1-C2-N4-C5 -178°; C2-N4-C5-C6 78°; C8-C10-C11-F12 -58°	6.85
5	C1-C2-N4-C5 179°; C2-N4-C5-C6 -62°; C8-C10-C11-F12 -178°	7.69

CC(C)(C)/N=C/C=C\Cc1ccccc1

conformer	shape	ΔE (kJ/mol)
1	C1-C2-N5-C6 55°; N5-C6-C7-C8 -179°; C7-C8-C9-C10 109°; C8-C9-C10-C11 -60°	0.00
2	C1-C2-N5-C6 -66°; N5-C6-C7-C8 179°; C7-C8-C9-C10 -113°; C8-C9-C10-C11 54°	0.03
3	C1-C2-N5-C6 117°; N5-C6-C7-C8 177°; C7-C8-C9-C10 -82°; C8-C9-C10-C11 121°	0.07
4	C1-C2-N5-C6 -177°; N5-C6-C7-C8 -179°; C7-C8-C9-C10 -118°; C8-C9-C10-C11 -115°	0.24
5	C1-C2-N5-C6 65°; N5-C6-C7-C8 175°; C7-C8-C9-C10 -34°; C8-C9-C10-C11 -55°	2.52

CC(C)(C)/N=C\C=C/Cc1ccccc1

conformer	shape	ΔE (kJ/mol)
1	C1-C2-N5-C6 180°; N5-C6-C7-C8 -177°; C7-C8-C9-C10 108°; C8-C9-C10-C11 120°	0.00
2	C1-C2-N5-C6 179°; N5-C6-C7-C8 -178°; C7-C8-C9-C10 115°; C8-C9-C10-C11 105°	0.25
3	C1-C2-N5-C6 -59°; N5-C6-C7-C8 173°; C7-C8-C9-C10 117°; C8-C9-C10-C11 124°	0.26
4	C1-C2-N5-C6 177°; N5-C6-C7-C8 -170°; C7-C8-C9-C10 107°; C8-C9-C10-C11 -70°	0.32
5	C1-C2-N5-C6 -65°; N5-C6-C7-C8 -175°; C7-C8-C9-C10 -123°; C8-C9-C10-C11 -123°	0.42

C=C(C)[C@H](C(=O)OC)c1ccccc1

conformer	shape	ΔE (kJ/mol)
1	C1-C2-C4-C5 15°; C2-C4-C5-O6 -79°; C4-C5-O7-C8 -178°; C2-C4-C9-C10 55°	0.00
2	C1-C2-C4-C5 -108°; C2-C4-C5-O6 -49°; C4-C5-O7-C8 179°; C2-C4-C9-C10 -88°	0.54
3	C1-C2-C4-C5 -109°; C2-C4-C5-O6 -55°; C4-C5-O7-C8 180°; C2-C4-C9-C10 90°	0.54
4	C1-C2-C4-C5 -111°; C2-C4-C5-O6 -41°; C4-C5-O7-C8 177°; C2-C4-C9-C10 -86°	0.65
5	C1-C2-C4-C5 -109°; C2-C4-C5-O6 -61°; C4-C5-O7-C8 -179°; C2-C4-C9-C10 -89°	0.67

COC(=O)c1ccc(Sc2csc3nc(C(C)(C)C)ccc23)nn1

conformer	shape	ΔE (kJ/mol)
1	C1-O2-C3-O4 0°; O2-C3-C5-C6 -178°; C7-C8-S9-C10 -12°; C8-S9-C10-C11 112°; N14-C15-C16-C17 -59°	0.00
2	C1-O2-C3-O4 0°; O2-C3-C5-C6 178°; C7-C8-S9-C10 -9°; C8-S9-C10-C11 108°; N14-C15-C16-C17 -122°	1.89
3	C1-O2-C3-O4 0°; O2-C3-C5-C6 179°; C7-C8-S9-C10 177°; C8-S9-C10-C11 112°; N14-C15-C16-C17 -59°	2.90
4	C1-O2-C3-O4 0°; O2-C3-C5-C6 180°; C7-C8-S9-C10 177°; C8-S9-C10-C11 109°; N14-C15-C16-C17 59°	2.96

C[C@H](CO)c1cc([N+](=O)[O-])c2ncccc2c1

conformer	shape	ΔE (kJ/mol)
1	C1-C2-C3-O4 174°; C2-C3-O4-H24 63°; C1-C2-C5-C6 54°; C6-C7-N8-O9 -93°	0.00
2	C1-C2-C3-O4 -62°; C2-C3-O4-H24 -67°; C1-C2-C5-C6 -158°; C6-C7-N8-O9 -76°	1.33
3	C1-C2-C3-O4 -63°; C2-C3-O4-H24 -77°; C1-C2-C5-C6 44°; C6-C7-N8-O9 -97°	2.96
4	C1-C2-C3-O4 61°; C2-C3-O4-H24 -178°; C1-C2-C5-C6 59°; C6-C7-N8-O9 70°	3.32
5	C1-C2-C3-O4 -56°; C2-C3-O4-H24 -174°; C1-C2-C5-C6 62°; C6-C7-N8-O9 91°	3.73